Effects of one substituent (computed, isolated molecules, 298.15 K, from a machine-learned potential, ±2 kJ/mol)

**Bond dissociation enthalpy**

| substituent | molecule | product | bond dissociation enthalpy (kJ/mol) |
| --- | --- | --- | --- |
| propargyl | C#CCc1ccc(CC=C)cc1 | C#CCc1[c]cc(CC=C)cc1 + [H] | 468.1 |
| 4-chlorophenyl | C=CCc1ccc(-c2ccc(Cl)cc2)cc1 | C=CCc1c[c]c(-c2ccc(Cl)cc2)cc1 + [H] | 470.1 |
| chloromethyl | C=CCc1ccc(CCl)cc1 | C=CCc1c[c]c(CCl)cc1 + [H] | 472.8 |
| 2-hydroxyethyl | C=CCc1ccc(CCO)cc1 | C=CCc1c[c]c(CCO)cc1 + [H] | 471.2 |
| nitro | C=CCc1ccc([N+](=O)[O-])cc1 | C=CCc1c[c]c([N+](=O)[O-])cc1 + [H] | 482.7 |
| chloro | C=CCc1ccc(Cl)cc1 | C=CCc1c[c]c(Cl)cc1 + [H] | 478.4 |
| fluoro | C=CCc1ccc(F)cc1 | C=CCc1c[c]c(F)cc1 + [H] | 481.3 |

| substituent | molecule | product | bond dissociation enthalpy (kJ/mol) |
| --- | --- | --- | --- |
| isopropyl | COC(=O)COC(=O)C(O)C(C)C | COC(=O)[CH]OC(=O)C(O)C(C)C + [H] | 394.5 |
| carboxy | COC(=O)COC(=O)C(O)C(=O)O | COC(=O)[CH]OC(=O)C(O)C(=O)O + [H] | 400.3 |
| aminomethyl | COC(=O)COC(=O)C(O)CN | COC(=O)[CH]OC(=O)C(O)CN + [H] | 395.0 |
| acetoxy | COC(=O)COC(=O)C(O)OC(C)=O | COC(=O)[CH]OC(=O)C(O)OC(C)=O + [H] | 406.0 |
| methoxycarbonyl | COC(=O)COC(=O)C(O)C(=O)OC | COC(=O)[CH]OC(=O)C(O)C(=O)OC + [H] | 397.3 |
| trifluoromethyl | COC(=O)COC(=O)C(O)C(F)(F)F | COC(=O)[CH]OC(=O)C(O)C(F)(F)F + [H] | 399.3 |
| benzyl | COC(=O)COC(=O)C(O)Cc1ccccc1 | COC(=O)[CH]OC(=O)C(O)Cc1ccccc1 + [H] | 397.3 |
| nitro | COC(=O)COC(=O)C(O)[N+](=O)[O-] | COC(=O)[CH]OC(=O)C(O)[N+](=O)[O-] + [H] | 403.5 |

**Oxidation of the sulfur atom with hydrogen peroxide with OO**

| substituent | molecule | product | reaction enthalpy (kJ/mol) |
| --- | --- | --- | --- |
| aminomethyl | NCCSCS | NCCS(=O)CS + O | -220.3 |
| fluoro | FCSCS | O=S(CF)CS + O | -202.7 |
| phenyl | SCSCc1ccccc1 | O=S(CS)Cc1ccccc1 + O | -222.9 |
| dimethylamino | CN(C)CSCS | CN(C)CS(=O)CS + O | -217.6 |
| H | CSCS | CS(=O)CS + O | -222.7 |
| amino | NCSCS | NCS(=O)CS + O | -225.2 |
| chloro | SCSCCl | O=S(CS)CCl + O | -205.8 |
| methylsulfonyl | CS(=O)(=O)CSCS | CS(=O)(=O)CS(=O)CS + O | -207.8 |